## Electron affinities of radicals (calculated, gas phase, 298.15 K, from a machine-learned potential, ±0.02 eV)

radical,anion,electron affinity (eV)
CC#C[C](N)C(=O)NC,CC#C[C-](N)C(=O)NC,1.049
CC#CC([NH])C(=O)NC,CC#CC([NH-])C(=O)NC,1.711
CCCC([O])CSC,CCCC([O-])CSC,2.268
CC(C)(O)C[O],CC(C)(O)C[O-],2.418
CC(C)([O])CO,CC(C)([O-])CO,2.503
CC#CC(N)C(=O)[N]C,CC#CC(N)C(=O)[N-]C,2.841
C=CN(B([O])O)C(=O)O,C=CN(B([O-])O)C(=O)O,3.546
C=CN(B(O)O)C([O])=O,C=CN(B(O)O)C(=O)[O-],4.230